# Calculated conformers (gas phase, atoms numbered as in the SMILES, hydrogens last, ±0.1 kcal/mol)

## O=[N+]([O-])C[SiH2]C1CC1

conformer	shape	ΔE (kcal/mol)
1	O1-N2-C4-Si5 76°; N2-C4-Si5-C6 45°; C4-Si5-C6-C7 -146°	0.00
2	O1-N2-C4-Si5 85°; N2-C4-Si5-C6 -64°; C4-Si5-C6-C7 -153°	0.58
3	O1-N2-C4-Si5 89°; N2-C4-Si5-C6 180°; C4-Si5-C6-C7 83°	1.10
4	O1-N2-C4-Si5 85°; N2-C4-Si5-C6 68°; C4-Si5-C6-C7 18°	1.19
5	O1-N2-C4-Si5 93°; N2-C4-Si5-C6 -87°; C4-Si5-C6-C7 -42°	1.37

## O=[N+]([O-])C[SiH2]c1ccco1

conformer	shape	ΔE (kcal/mol)
1	O1-N2-C4-Si5 73°; N2-C4-Si5-C6 51°; C4-Si5-C6-C7 -110°	0.00
2	O1-N2-C4-Si5 102°; N2-C4-Si5-C6 -54°; C4-Si5-C6-C7 112°	0.00
3	O1-N2-C4-Si5 73°; N2-C4-Si5-C6 63°; C4-Si5-C6-C7 -5°	0.29
4	O1-N2-C4-Si5 85°; N2-C4-Si5-C6 177°; C4-Si5-C6-C7 119°	0.30
5	O1-N2-C4-Si5 -102°; N2-C4-Si5-C6 56°; C4-Si5-C6-C7 106°	0.67

## O=[N+]([O-])[SiH2]COC(F)(F)F

conformer	shape	ΔE (kcal/mol)
1	O1-N2-Si4-C5 0°; N2-Si4-C5-O6 -180°; Si4-C5-O6-C7 179°; C5-O6-C7-F8 60°	0.00
2	O1-N2-Si4-C5 163°; N2-Si4-C5-O6 -153°; Si4-C5-O6-C7 -66°; C5-O6-C7-F8 58°	0.19
3	O1-N2-Si4-C5 -38°; N2-Si4-C5-O6 -68°; Si4-C5-O6-C7 178°; C5-O6-C7-F8 -180°	0.43
4	O1-N2-Si4-C5 153°; N2-Si4-C5-O6 -96°; Si4-C5-O6-C7 76°; C5-O6-C7-F8 -178°	1.09
5	O1-N2-Si4-C5 140°; N2-Si4-C5-O6 -70°; Si4-C5-O6-C7 -106°; C5-O6-C7-F8 -64°	1.67

## O=[N+]([O-])[SiH2]CS

conformer	shape	ΔE (kcal/mol)
1	O1-N2-Si4-C5 167°; N2-Si4-C5-S6 -62°; Si4-C5-S6-H11 66°	0.00
2	O1-N2-Si4-C5 3°; N2-Si4-C5-S6 177°; Si4-C5-S6-H11 -66°	0.14
3	O1-N2-Si4-C5 142°; N2-Si4-C5-S6 -64°; Si4-C5-S6-H11 -62°	1.22
4	O1-N2-Si4-C5 0°; N2-Si4-C5-S6 -180°; Si4-C5-S6-H11 -178°	1.95
5	O1-N2-Si4-C5 39°; N2-Si4-C5-S6 75°; Si4-C5-S6-H11 -152°	2.23

## O=[N+]([O-])[SiH2]Cc1ccccc1

conformer	shape	ΔE (kcal/mol)
1	O1-N2-Si4-C5 41°; N2-Si4-C5-C6 64°; Si4-C5-C6-C7 87°	0.00
2	O1-N2-Si4-C5 43°; N2-Si4-C5-C6 67°; Si4-C5-C6-C7 91°	0.01
3	O1-N2-Si4-C5 87°; N2-Si4-C5-C6 180°; Si4-C5-C6-C7 89°	0.54

## O=[N+]([O-])[SiH2]Cc1ccco1

conformer	shape	ΔE (kcal/mol)
1	O1-N2-Si4-C5 -29°; N2-Si4-C5-C6 -68°; Si4-C5-C6-C7 87°	0.00
2	O1-N2-Si4-C5 179°; N2-Si4-C5-C6 -180°; Si4-C5-C6-C7 102°	0.34
3	O1-N2-Si4-C5 46°; N2-Si4-C5-C6 74°; Si4-C5-C6-C7 133°	0.62